## Reaction enthalpies from bond strengths (calculated, isolated molecules, 298.15 K, bond dissociation enthalpies in kJ/mol, from a machine-learned potential, ±2 kJ/mol)

CSC1CCC(Cl)CC1S + hydrogen chloride, Cl -> CSC1CC(Cl)C(Cl)CC1S + hydrogen, [H][H]
Broken: C-H in CSC1CCC(Cl)CC1S 413.5, Cl-H in hydrogen chloride, Cl 431.1
Formed: C-Cl in CSC1CC(Cl)C(Cl)CC1S 347.4, H-H in hydrogen, [H][H] 435.4
ΔH = 844.6 - 782.8 = 61.8 kJ/mol